## Computed bond dissociation enthalpies (gas phase, 298.15 K, some bonds left out, machine-learned potential, ±2 kJ/mol)

### O=CC(F)C=CS

bond	radicals formed	bond dissociation enthalpy (kJ/mol)
C-C	[CH]=O + F[CH]C=CS	273.6
C-H	O=C[C](F)C=CS + [H]	313.0
S-H	O=CC(F)C=C[S] + [H]	343.5
C-S	[CH]=CC(F)C=O + [SH]	367.6
C-F	O=C[CH]C=CS + [F]	367.9
C-H	O=[C]C(F)C=CS + [H]	377.1
C-C	O=C[CH]F + [CH]=CS	385.2
C-H	O=CC(F)C=[C]S + [H]	442.0
C-H	O=CC(F)[C]=CS + [H]	463.9

### Cc1cocc1O

bond	radicals formed	bond dissociation enthalpy (kJ/mol)
O-H	Cc1cocc1[O] + [H]	333.6
C-H	[CH2]c1cocc1O + [H]	379.9
C-C	[CH3] + Oc1[c]coc1	466.1
C-O	Cc1[c]coc1 + [OH]	473.6
C-H	Cc1[c]occ1O + [H]	500.1
C-H	Cc1co[c]c1O + [H]	503.9

### CC(F)Oc1cccc(C(=O)Oc2ccccc2)c1

bond	radicals formed	bond dissociation enthalpy (kJ/mol)
C-O	C[CH]F + [O]c1cccc(C(=O)Oc2ccccc2)c1	318.3
C-O	CC(F)Oc1cccc([C]=O)c1 + [O]c1ccccc1	321.0
C-C	[CH3] + O=C(Oc1ccccc1)c1cccc(O[CH]F)c1	398.3
C-H	C[C](F)Oc1cccc(C(=O)Oc2ccccc2)c1 + [H]	415.8
C-O	CC([O])F + O=C(Oc1ccccc1)c1c[c]ccc1	420.1
C-O	CC(F)Oc1cccc(C([O])=O)c1 + [c]1ccccc1	420.3
C-H	[CH2]C(F)Oc1cccc(C(=O)Oc2ccccc2)c1 + [H]	437.4
C-H	CC(F)Oc1cccc(C(=O)Oc2c[c]ccc2)c1 + [H]	472.2
C-H	CC(F)Oc1c[c]cc(C(=O)Oc2ccccc2)c1 + [H]	473.2
C-H	CC(F)Oc1cccc(C(=O)Oc2cc[c]cc2)c1 + [H]	474.2
C-H	CC(F)Oc1[c]ccc(C(=O)Oc2ccccc2)c1 + [H]	475.4
C-H	CC(F)Oc1cccc(C(=O)Oc2[c]cccc2)c1 + [H]	476.1
C-H	CC(F)Oc1[c]c(C(=O)Oc2ccccc2)ccc1 + [H]	477.9
C-H	CC(F)Oc1cc[c]c(C(=O)Oc2ccccc2)c1 + [H]	479.5
C-F	C[CH]Oc1cccc(C(=O)Oc2ccccc2)c1 + [F]	491.6

### O=C(O)CC1=CC1F

bond	radicals formed	bond dissociation enthalpy (kJ/mol)
C-C	O=[C]O + [CH2]C1=CC1F	334.7
C-H	O=C(O)[CH]C1=CC1F + [H]	359.7
C-C	[CH2]C(=O)O + FC1[C]=C1	405.6
C-H	O=C(O)CC1=C[C]1F + [H]	437.1
C-H	O=C(O)CC1=[C]C1F + [H]	457.1
C-O	O=[C]CC1=CC1F + [OH]	458.1
O-H	[O]C(=O)CC1=CC1F + [H]	462.7
C-F	O=C(O)CC1=C[CH]1 + [F]	497.9

### OC(=CC1CCC1)Cc1ccc(F)cc1

bond	radicals formed	bond dissociation enthalpy (kJ/mol)
O-H	[O]C(=CC1CCC1)Cc1ccc(F)cc1 + [H]	336.6
C-H	OC([CH]c1ccc(F)cc1)=CC1CCC1 + [H]	347.1
C-H	OC(=C[C]1CCC1)Cc1ccc(F)cc1 + [H]	350.6
C-C	O[C]=CC1CCC1 + [CH2]c1ccc(F)cc1	375.0
C-C	[CH2]C(O)=CC1CCC1 + Fc1cc[c]cc1	375.4
C-H	OC(=CC1C[CH]C1)Cc1ccc(F)cc1 + [H]	419.3
C-H	OC(=CC1[CH]CC1)Cc1ccc(F)cc1 + [H]	421.2
C-C	[CH]=C(O)Cc1ccc(F)cc1 + [CH]1CCC1	431.1
C-O	[OH] + Fc1ccc(C[C]=CC2CCC2)cc1	453.8
C-H	OC(=[C]C1CCC1)Cc1ccc(F)cc1 + [H]	460.0
C-H	OC(=CC1CCC1)Cc1[c]cc(F)cc1 + [H]	473.0
C-H	OC(=CC1CCC1)Cc1c[c]c(F)cc1 + [H]	480.6
C-F	OC(=CC1CCC1)Cc1cc[c]cc1 + [F]	528.3

### NCN1CCC(Cl)CC1=O

bond	radicals formed	bond dissociation enthalpy (kJ/mol)
C-N	[NH2] + [CH2]N1CCC(Cl)CC1=O	347.1
C-Cl	NCN1CC[CH]CC1=O + [Cl]	355.6
C-N	[CH2]N + O=C1CC(Cl)CC[N]1	377.6
C-H	NCN1[CH]CC(Cl)CC1=O + [H]	379.6
C-H	N[CH]N1CCC(Cl)CC1=O + [H]	395.5
C-H	NCN1CCC(Cl)[CH]C1=O + [H]	398.9
C-H	NCN1CC[C](Cl)CC1=O + [H]	405.6
C-H	NCN1C[CH]C(Cl)CC1=O + [H]	414.5
N-H	[NH]CN1CCC(Cl)CC1=O + [H]	425.3

### NCC(=O)NCc1ccccc1

bond	radicals formed	bond dissociation enthalpy (kJ/mol)
C-H	NCC(=O)N[CH]c1ccccc1 + [H]	341.7
C-C	[CH2]N + O=[C]NCc1ccccc1	346.2
C-N	[NH2] + [CH2]C(=O)NCc1ccccc1	352.8
C-N	[NH]C(=O)CN + [CH2]c1ccccc1	356.5
C-H	N[CH]C(=O)NCc1ccccc1 + [H]	365.2
C-C	[CH2]NC(=O)CN + [c]1ccccc1	400.2
C-N	NC[C]=O + [NH]Cc1ccccc1	410.8
N-H	[NH]CC(=O)NCc1ccccc1 + [H]	417.3
N-H	NCC(=O)[N]Cc1ccccc1 + [H]	454.8
C-H	NCC(=O)NCc1[c]cccc1 + [H]	470.2
C-H	NCC(=O)NCc1c[c]ccc1 + [H]	470.5
C-H	NCC(=O)NCc1cc[c]cc1 + [H]	471.6

### O=Cc1ccc(C(F)(F)F)cn1

bond	radicals formed	bond dissociation enthalpy (kJ/mol)
C-C	[CH]=O + FC(F)(F)c1cc[c]nc1	391.1
C-H	O=[C]c1ccc(C(F)(F)F)cn1 + [H]	392.5
C-H	O=Cc1ccc(C(F)(F)F)[c]n1 + [H]	455.5
C-C	O=Cc1cc[c]cn1 + F[C](F)F	456.2
C-H	O=Cc1c[c]c(C(F)(F)F)cn1 + [H]	475.8
C-H	O=Cc1[c]cc(C(F)(F)F)cn1 + [H]	484.6
C-F	O=Cc1ccc([C](F)F)cn1 + [F]	487.2